**Conformers, calculated (gas phase, atoms numbered as in the SMILES, hydrogens last, ±0.1 kcal/mol)**

**CN(C)[C@H]1C[C@](NC(=O)c2ccccc2)(C(N)=O)CC[C@H]1O**

| conformer | shape | ΔE (kcal/mol) |
| --- | --- | --- |
| 1 | C1-N2-C4-C5 168°; C5-C6-N7-C8 -48°; C6-N7-C8-O9 -6°; N7-C8-C10-C11 -27°; C5-C6-C16-N17 52°; N2 on C4 equatorial; N7 on C6 equatorial; C16 on C6 axial; O22 on C21 axial; hydrogen bond N17-H···O9 1.90 Å; hydrogen bond O22-H···N2 2.17 Å | 0.00 |
| 2 | C1-N2-C4-C5 170°; C5-C6-N7-C8 -63°; C6-N7-C8-O9 -12°; N7-C8-C10-C11 -162°; C5-C6-C16-N17 162°; N2 on C4 equatorial; N7 on C6 equatorial; C16 on C6 axial; O22 on C21 axial; hydrogen bond O22-H···N2 2.11 Å | 1.77 |
| 3 | C1-N2-C4-C5 48°; C5-C6-N7-C8 -176°; C6-N7-C8-O9 13°; N7-C8-C10-C11 -19°; C5-C6-C16-N17 75°; N2 on C4 equatorial; N7 on C6 equatorial; C16 on C6 axial; O22 on C21 axial; hydrogen bond O22-H···N2 2.20 Å | 3.35 |
| 4 | C1-N2-C4-C5 168°; C5-C6-N7-C8 -177°; C6-N7-C8-O9 15°; N7-C8-C10-C11 24°; C5-C6-C16-N17 75°; N2 on C4 equatorial; N7 on C6 equatorial; C16 on C6 axial; O22 on C21 axial; hydrogen bond O22-H···N2 2.20 Å | 3.61 |
| 5 | C1-N2-C4-C5 171°; C5-C6-N7-C8 -178°; C6-N7-C8-O9 16°; N7-C8-C10-C11 -13°; C5-C6-C16-N17 83°; hydrogen bond N7-H···O22 1.98 Å; hydrogen bond O22-H···N2 2.24 Å | 4.26 |

**CN(C)[C@H]1C[C@](NC(=O)c2ccccc2)(C(N)=O)CC[C@@H]1O**

| conformer | shape | ΔE (kcal/mol) |
| --- | --- | --- |
| 1 | C1-N2-C4-C5 -49°; C5-C6-N7-C8 -50°; C6-N7-C8-O9 -3°; N7-C8-C10-C11 154°; C5-C6-C16-N17 50°; N2 on C4 equatorial; N7 on C6 equatorial; C16 on C6 axial; O22 on C21 equatorial; hydrogen bond N17-H···O9 1.92 Å; hydrogen bond O22-H···N2 2.16 Å | 0.00 |
| 2 | C1-N2-C4-C5 -49°; C5-C6-N7-C8 -48°; C6-N7-C8-O9 -5°; N7-C8-C10-C11 157°; C5-C6-C16-N17 50°; N2 on C4 equatorial; N7 on C6 equatorial; C16 on C6 axial; O22 on C21 equatorial; hydrogen bond N17-H···O9 1.92 Å; hydrogen bond O22-H···N2 2.17 Å | 0.00 |
| 3 | C1-N2-C4-C5 78°; C5-C6-N7-C8 -178°; C6-N7-C8-O9 13°; N7-C8-C10-C11 159°; C5-C6-C16-N17 77°; N2 on C4 equatorial; N7 on C6 equatorial; C16 on C6 axial; O22 on C21 equatorial; hydrogen bond O22-H···N2 2.16 Å | 3.61 |
| 4 | C1-N2-C4-C5 82°; C5-C6-N7-C8 167°; C6-N7-C8-O9 5°; N7-C8-C10-C11 -154°; C5-C6-C16-N17 -175°; N2 on C4 equatorial; N7 on C6 equatorial; C16 on C6 axial; O22 on C21 equatorial; hydrogen bond N17-H···O9 1.90 Å | 6.14 |
| 5 | C1-N2-C4-C5 66°; C5-C6-N7-C8 -56°; C6-N7-C8-O9 -13°; N7-C8-C10-C11 -161°; C5-C6-C16-N17 151°; hydrogen bond O22-H···O18 1.88 Å | 7.59 |

**CN(C)[C@H]1C[C@@](NC(=O)c2ccccc2)(C(N)=O)CC[C@@H]1O**

| conformer | shape | ΔE (kcal/mol) |
| --- | --- | --- |
| 1 | C1-N2-C4-C5 78°; C5-C6-N7-C8 -176°; C6-N7-C8-O9 -14°; N7-C8-C10-C11 -29°; C5-C6-C16-N17 -97°; N2 on C4 equatorial; N7 on C6 axial; C16 on C6 equatorial; O22 on C21 equatorial; hydrogen bond O22-H···N2 2.20 Å | 0.00 |
| 2 | C1-N2-C4-C5 -155°; C5-C6-N7-C8 -53°; C6-N7-C8-O9 0°; N7-C8-C10-C11 -160°; C5-C6-C16-N17 56°; hydrogen bond N7-H···O18 1.94 Å; hydrogen bond N17-H···N2 1.95 Å; hydrogen bond O22-H···O9 1.82 Å | 0.78 |
| 3 | C1-N2-C4-C5 -79°; C5-C6-N7-C8 57°; C6-N7-C8-O9 14°; N7-C8-C10-C11 -18°; C5-C6-C16-N17 -151°; N2 on C4 equatorial; N7 on C6 axial; C16 on C6 equatorial; O22 on C21 equatorial | 4.53 |
| 4 | C1-N2-C4-C5 -79°; C5-C6-N7-C8 169°; C6-N7-C8-O9 9°; N7-C8-C10-C11 -23°; C5-C6-C16-N17 111°; N2 on C4 equatorial; N7 on C6 axial; C16 on C6 equatorial; O22 on C21 equatorial | 4.89 |
| 5 | C1-N2-C4-C5 48°; C5-C6-N7-C8 -166°; C6-N7-C8-O9 -16°; N7-C8-C10-C11 21°; C5-C6-C16-N17 -160°; hydrogen bond N7-H···O22 2.16 Å; hydrogen bond N17-H···O9 1.81 Å | 6.42 |

**C=CCC(=O)OC(=O)CC1CC1**

| conformer | shape | ΔE (kcal/mol) |
| --- | --- | --- |
| 1 | C1-C2-C3-C4 -126°; C2-C3-C4-O5 -14°; C3-C4-O6-C7 -169°; C4-O6-C7-O8 -130°; O6-C7-C9-C10 45° | 0.00 |
| 2 | C1-C2-C3-C4 -129°; C2-C3-C4-O5 -16°; C3-C4-O6-C7 180°; C4-O6-C7-O8 -110°; O6-C7-C9-C10 -165° | 0.24 |
| 3 | C1-C2-C3-C4 -127°; C2-C3-C4-O5 -12°; C3-C4-O6-C7 -172°; C4-O6-C7-O8 -139°; O6-C7-C9-C10 42° | 0.55 |
| 4 | C1-C2-C3-C4 -115°; C2-C3-C4-O5 -87°; C3-C4-O6-C7 -174°; C4-O6-C7-O8 -112°; O6-C7-C9-C10 -163° | 0.59 |
| 5 | C1-C2-C3-C4 -130°; C2-C3-C4-O5 -17°; C3-C4-O6-C7 -174°; C4-O6-C7-O8 -145°; O6-C7-C9-C10 150° | 0.80 |

**CC#CC[C@H](Br)C(C)=O**

| conformer | shape | ΔE (kcal/mol) |
| --- | --- | --- |
| 1 | C3-C4-C5-Br6 178°; C4-C5-C7-C8 45° | 0.00 |
| 2 | C3-C4-C5-Br6 -173°; C4-C5-C7-C8 -156° | 0.02 |
| 3 | C3-C4-C5-Br6 -65°; C4-C5-C7-C8 -166° | 0.48 |
| 4 | C3-C4-C5-Br6 -66°; C4-C5-C7-C8 52° | 1.58 |
| 5 | C3-C4-C5-Br6 60°; C4-C5-C7-C8 166° | 1.83 |

18
CC#CC[C@H](Br)C(C)=O conformer 1, 0.00 kcal/mol
C -3.2366 -0.6249 -0.1922
C -1.8037 -0.8646 -0.0529
C -0.6218 -1.0742 0.0667
C 0.8267 -1.2500 0.1647
C 1.5320 -0.2760 -0.7724
Br 3.4649 -0.4883 -0.5839
C 1.2166 1.1901 -0.5076
C 1.2417 1.6650 0.9195
O 0.9387 1.9145 -1.4339
H -3.6234 -1.1153 -1.0830
H -3.7756 -1.0094 0.6713
H -3.4390 0.4410 -0.2749
H 1.1101 -2.2672 -0.1034
H 1.1612 -1.0837 1.1891
H 1.3123 -0.4860 -1.8140
H 0.3333 1.3198 1.4160
H 1.2653 2.7497 0.9344
H 2.0973 1.2595 1.4565

18
CC#CC[C@H](Br)C(C)=O conformer 2, 0.02 kcal/mol
C -1.8419 2.4893 -1.4921
C -0.6693 1.6517 -1.2589
C 0.2983 0.9500 -1.0968
C 1.4480 0.0837 -0.8369
C 1.2997 -0.5602 0.5298
Br 2.9294 -1.5367 0.9987
C 0.1773 -1.5926 0.5889
C -0.4008 -1.8672 1.9481
O -0.2109 -2.1344 -0.4179
H -1.6557 3.5156 -1.1823
H -2.1029 2.4933 -2.5485
H -2.6980 2.1138 -0.9346
H 2.3717 0.6598 -0.8666
H 1.5084 -0.7006 -1.5903
H 1.1860 0.1830 1.3145
H 0.3910 -1.9978 2.6842
H -1.0342 -2.7471 1.9101
H -0.9959 -1.0037 2.2506

18
CC#CC[C@H](Br)C(C)=O conformer 3, 0.48 kcal/mol
C -1.5011 1.8211 3.2720
C -1.1878 1.4043 1.9088
C -0.9290 1.0688 0.7800
C -0.6053 0.6400 -0.5775
C 0.4848 -0.4158 -0.6088
Br 2.1771 0.3198 0.0375
C 0.7487 -0.9451 -2.0132
C 1.5551 -2.2091 -2.1242
O 0.2916 -0.3714 -2.9742
H -0.6202 1.7495 3.9072
H -2.2810 1.1934 3.6985
H -1.8480 2.8525 3.2875
H -0.3026 1.4859 -1.1928
H -1.4890 0.2100 -1.0540
H 0.2690 -1.2341 0.0748
H 1.0178 -3.0215 -1.6328
H 1.7078 -2.4516 -3.1705
H 2.5121 -2.0968 -1.6183

18
CC#CC[C@H](Br)C(C)=O conformer 4, 1.58 kcal/mol
C 0.2297 -3.6557 -1.5670
C 0.2563 -2.2477 -1.1843
C 0.2694 -1.0847 -0.8675
C 0.2859 0.3124 -0.4474
C 0.0195 0.4787 1.0450
Br -1.8055 -0.0582 1.4789
C 0.2053 1.9094 1.5281
C -0.5165 3.0060 0.7920
O 0.9516 2.1292 2.4540
H 1.2337 -4.0755 -1.5649
H -0.1886 -3.7752 -2.5643
H -0.3809 -4.2277 -0.8710
H 1.2697 0.7449 -0.6538
H -0.4466 0.8844 -1.0180
H 0.6587 -0.1672 1.6380
H -0.0164 3.1814 -0.1619
H -1.5476 2.7290 0.5826
H -0.4780 3.9164 1.3812

**C#CCCC=C=CC**

| conformer | shape | ΔE (kcal/mol) |
| --- | --- | --- |
| 1 | C2-C3-C4-C5 -62°; C3-C4-C5-C6 -118° | 0.00 |
| 2 | C2-C3-C4-C5 62°; C3-C4-C5-C6 118° | 0.01 |
| 3 | C2-C3-C4-C5 -177°; C3-C4-C5-C6 -114° | 0.12 |
| 4 | C2-C3-C4-C5 178°; C3-C4-C5-C6 112° | 0.13 |

18
C#CCCC=C=CC conformer 1, 0.00 kcal/mol
C 0.8055 -1.0186 3.6211
C 0.1335 -0.3225 2.9021
C -0.6957 0.4870 2.0109
C -1.2281 -0.3171 0.8170
C -0.1211 -0.8369 -0.0572
C 0.0346 -0.4926 -1.3106
C 0.1807 -0.1344 -2.5609
C 0.9854 1.0521 -3.0105
H 1.3979 -1.6206 4.2638
H -0.1114 1.3329 1.6468
H -1.5335 0.8921 2.5797
H -1.8881 0.3181 0.2279
H -1.8186 -1.1530 1.1965
H 0.5886 -1.5197 0.3976
H -0.3028 -0.7310 -3.3271
H 1.7849 0.7408 -3.6827
H 1.4292 1.5640 -2.1603
H 0.3588 1.7593 -3.5542

18
C#CCCC=C=CC conformer 2, 0.01 kcal/mol
C 1.1136 -3.7023 0.9290
C 0.4893 -3.0508 0.1297
C -0.2736 -2.2342 -0.8126
C -0.8924 -0.9963 -0.1492
C 0.1516 -0.0748 0.4169
C 0.3296 1.1579 0.0140
C 0.4921 2.3938 -0.3853
C -0.1995 3.5784 0.2276
H 1.6658 -4.2840 1.6239
H 0.3834 -1.9187 -1.6242
H -1.0624 -2.8450 -1.2531
H -1.4899 -0.4613 -0.8861
H -1.5607 -1.3260 0.6485
H 0.8003 -0.4786 1.1869
H 1.1733 2.5824 -1.2081
H 0.5294 4.2885 0.6182
H -0.8511 3.2686 1.0407
H -0.7987 4.1024 -0.5170

18
C#CCCC=C=CC conformer 3, 0.12 kcal/mol
C 2.9767 -2.6394 -1.6880
C 2.3920 -1.9500 -0.8907
C 1.6757 -1.0833 0.0419
C 1.1192 0.1689 -0.6477
C 0.4542 1.0882 0.3384
C -0.8281 1.3514 0.3430
C -2.1123 1.6023 0.3344
C -3.1351 0.7986 1.0858
H 3.4927 -3.2544 -2.3821
H 2.3486 -0.7910 0.8500
H 0.8556 -1.6379 0.4992
H 0.4085 -0.1260 -1.4179
H 1.9409 0.6896 -1.1423
H 1.0849 1.5468 1.0941
H -2.4669 2.4460 -0.2479
H -3.6786 1.4301 1.7884
H -2.6627 -0.0082 1.6406
H -3.8653 0.3684 0.4007

18
C#CCCC=C=CC conformer 4, 0.13 kcal/mol
C -3.5698 2.5740 0.3346
C -2.5625 2.0333 0.7171
C -1.3262 1.3746 1.1312
C -0.4292 1.0325 -0.0654
C 0.8627 0.4051 0.3798
C 1.1856 -0.8425 0.1492
C 1.5016 -2.0867 -0.1050
C 2.2501 -2.5357 -1.3276
H -4.4589 3.0515 0.0064
H -1.5640 0.4603 1.6761
H -0.7863 2.0236 1.8229
H -0.2238 1.9482 -0.6221
H -0.9590 0.3555 -0.7335
H 1.5503 1.0270 0.9447
H 1.2059 -2.8477 0.6092
H 3.1741 -3.0424 -1.0491
H 2.4969 -1.6895 -1.9636
H 1.6524 -3.2410 -1.9050